Reaction thermochemistry, calculated (isolated molecules, 298.15 K, machine-learned potential, ±3 kJ/mol)

reaction	type	reaction enthalpy (kJ/mol)	Gibbs energy of reaction (kJ/mol)	log10 K
OCC1CCCC1S + ClCl ⇌ OCC1CCCC1(S)Cl + Cl	chlorination of a saturated carbon	-122.0	-117.4	20.6
OCC1CCCC1S ⇌ C=C1CCCC1S + O	loss of water	32.5	-13.9	2.4
OCC1CCCC1S + C ⇌ CC1CCCC1S + CO	exchange of groups with methane	26.0	15.7	-2.8
OCC1CCCC1S + ClCl ⇌ OCC1(Cl)CCCC1S + Cl	chlorination of a saturated carbon	-135.0	-130.4	22.9
OOC1CCCC1C(F)(F)F + CSC ⇌ OC1CCCC1C(F)(F)F + CS(C)=O	oxidation of dimethyl sulfide by the hydroperoxide	-187.3	-185.8	32.6
OOC1CCCC1C(F)(F)F + ClCl ⇌ OOC1(Cl)CCCC1C(F)(F)F + Cl	chlorination of a saturated carbon	-122.6	-117.1	20.5
OOC1CCCC1C(F)(F)F + C ⇌ CC1CCCC1OO + FC(F)F	exchange of groups with methane	41.7	32.9	-5.8
OOC1CCCC1C(F)(F)F + [H][H] ⇌ OC1CCCC1C(F)(F)F + O	reduction of the hydroperoxide with hydrogen	-314.9	-324.2	56.8
OOC1CCCC1C1CC1 ⇌ O=C1CCCC1C1CC1 + O	loss of water from the hydroperoxide	-260.5	-306.9	53.8
OOC1CCCC1C1CC1 + CSC ⇌ OC1CCCC1C1CC1 + CS(C)=O	oxidation of dimethyl sulfide by the hydroperoxide	-185.8	-185.5	32.5
OOC1CCCC1C1CC1 + ClCl ⇌ OOC1C(Cl)CCC1C1CC1 + Cl	chlorination of a saturated carbon	-127.1	-125.4	22.0
OOC1CCCC1C1CC1 + [H][H] ⇌ OC1CCCC1C1CC1 + O	reduction of the hydroperoxide with hydrogen	-313.4	-323.9	56.7
OOC1CCCC1Cc1ccccc1 + C ⇌ CC1CCCC1OO + Cc1ccccc1	exchange of groups with methane	14.2	1.2	-0.2
OOC1CCCC1Cc1ccccc1 + [H][H] ⇌ OC1CCCC1Cc1ccccc1 + O	reduction of the hydroperoxide with hydrogen	-316.7	-325.5	57.0
OOC1CCCC1Cc1ccccc1 + CSC ⇌ OC1CCCC1Cc1ccccc1 + CS(C)=O	oxidation of dimethyl sulfide by the hydroperoxide	-189.1	-187.1	32.8
OOC1CCCC1Cc1ccccc1 + ClCl ⇌ OOC1CCCC1Cc1ccc(Cl)cc1 + Cl	chlorination of the aromatic ring	-123.1	-121.3	21.3
SC1CCCC1C1CC1 + ClCl ⇌ SC1C(Cl)CCC1C1CC1 + Cl	chlorination of a saturated carbon	-131.0	-125.7	22.0
SC1CCCC1C1CC1 + ClCl ⇌ SC1(Cl)CCCC1C1CC1 + Cl	chlorination of a saturated carbon	-129.8	-123.8	21.7
SC1CCCC1C1CC1 + [H][H] ⇌ CCCC1CCCC1S	opening of the three-membered ring with hydrogen	-147.7	-115.2	20.2
SC1CCCC1C1CC1 + [H][H] ⇌ CC(C)C1CCCC1S	opening of the three-membered ring with hydrogen	-154.3	-117.8	20.6
SC1CCCC1Cl ⇌ SC1C=CCC1 + Cl	loss of hydrogen chloride	58.1	14.0	-2.5
SC1CCCC1Cl ⇌ SC1=CCCC1 + Cl	loss of hydrogen chloride	52.3	7.9	-1.4
SC1CCCC1Cl + ClCl ⇌ SC1(Cl)CCCC1Cl + Cl	chlorination of a saturated carbon	-119.6	-114.4	20.0
SC1CCCC1Cl + O ⇌ OC1CCCC1S + Cl	exchange of chlorine for hydroxyl	15.7	18.6	-3.3